## Calculated conformers (isolated molecules, atoms numbered as in the SMILES, hydrogens last, ±0.004 eV)

### CCOc1ccc2c(C(F)(F)F)cc(Cl)cc2c1

conformer,shape,energy above the lowest (eV)
1,C1-C2-O3-C4 179°; C2-O3-C4-C5 180°; C7-C8-C9-F10 -60°,0.000
2,C1-C2-O3-C4 -80°; C2-O3-C4-C5 179°; C7-C8-C9-F10 60°,0.053
3,C1-C2-O3-C4 -180°; C2-O3-C4-C5 0°; C7-C8-C9-F10 -60°,0.067

### CCOc1ccc2c(C)ccc(/N=N/[C@H]3CCCCN3)c2c1

conformer,shape,energy above the lowest (eV)
1,C1-C2-O3-C4 179°; C2-O3-C4-C5 -180°; C11-C12-N13-N14 -11°; N13-N14-C15-C16 103°; N14 on C15 equatorial,0.000
2,C1-C2-O3-C4 -180°; C2-O3-C4-C5 -179°; C11-C12-N13-N14 173°; N13-N14-C15-C16 112°; N14 on C15 equatorial,0.048
3,C1-C2-O3-C4 79°; C2-O3-C4-C5 -179°; C11-C12-N13-N14 23°; N13-N14-C15-C16 -98°; N14 on C15 equatorial,0.069
4,C1-C2-O3-C4 179°; C2-O3-C4-C5 0°; C11-C12-N13-N14 -23°; N13-N14-C15-C16 97°; N14 on C15 equatorial,0.106
5,C1-C2-O3-C4 -179°; C2-O3-C4-C5 -2°; C11-C12-N13-N14 28°; N13-N14-C15-C16 104°; N14 on C15 equatorial,0.110